Computed isomers (gas phase, 298.15 K)

C12H14N6OS (±4 kJ/mol):

isomer: enthalpy above the lowest of these (kJ/mol)
O=C(Nc1nn[nH]n1)c1cccc(S[C@@H]2CCNC2)c1: 0.0
CN(C)c1cncnc1C(=O)CCSc1cnncn1: 102.6

C15H21N3O2S2 (±1.3 kJ/mol):

O=S(=O)(c1ccncn1)[C@@H]1CCC[C@]23CCCN[C@@H]2CS[C@H]13: 0.0
O=S(=O)(c1ccncn1)[C@@H]1CCC[C@@]23CCCN[C@@H]2CS[C@@H]13: 7.6
O=S(=O)(c1ccncn1)[C@@H]1CCC[C@@]23CCCN[C@@H]2CS[C@H]13: 28.8
O=S(=O)(c1ccncn1)[C@@H]1CCC[C@]23CCCN[C@@H]2CS[C@@H]13: 81.8

C6H9ClO2S (±0.8 kJ/mol):

C=C[C@@H](O/C=C\Cl)[S@](C)=O: 0.0
C=C[C@@H](O/C=C\Cl)[S@@](C)=O: 3.3
C=C[C@@H](O/C=C/Cl)[S@](C)=O: 9.9
C=C[C@@H](O/C=C/Cl)[S@@](C)=O: 11.3